Calculated bond dissociation enthalpy by substituent (gas phase, 298.15 K, machine-learned potential, ±0.03 eV)

{"substituent": "methylthio", "molecule": "CSCC(N)(O)c1ccc(C#N)cc1", "product": "CSC[C](N)c1ccc(C#N)cc1 + [OH]", "bond_dissociation_enthalpy_ev": 3.531}
{"substituent": "dimethylphosphino", "molecule": "CP(C)CC(N)(O)c1ccc(C#N)cc1", "product": "CP(C)C[C](N)c1ccc(C#N)cc1 + [OH]", "bond_dissociation_enthalpy_ev": 3.536}
{"substituent": "methoxymethyl", "molecule": "COCCC(N)(O)c1ccc(C#N)cc1", "product": "COCC[C](N)c1ccc(C#N)cc1 + [OH]", "bond_dissociation_enthalpy_ev": 3.661}
{"substituent": "cyclopropyl", "molecule": "N#Cc1ccc(C(N)(O)CC2CC2)cc1", "product": "N#Cc1ccc([C](N)CC2CC2)cc1 + [OH]", "bond_dissociation_enthalpy_ev": 3.562}
{"substituent": "H", "molecule": "CC(N)(O)c1ccc(C#N)cc1", "product": "C[C](N)c1ccc(C#N)cc1 + [OH]", "bond_dissociation_enthalpy_ev": 3.526}